Reaction energies (computed, isolated molecules, 298.15 K, ±2 to 5 kJ/mol)

| reaction | type | ΔH (kJ/mol) | ΔG (kJ/mol) |
| --- | --- | --- | --- |
| CSC1CCCC2CSCNC21N(CCCO)c1ccc(S)cc1 + chlorine (ClCl) ⇌ CSC1C(Cl)CCC2CSCNC21N(CCCO)c1ccc(S)cc1 + hydrogen chloride (Cl) | chlorination of a saturated carbon | -126 | -121 |
| CSC1CCCCCCN1 + chlorine (ClCl) ⇌ CSC1NCCCCCC1Cl + hydrogen chloride (Cl) | chlorination of a saturated carbon | -126 | -122 |
| CSC1CCCCSC1 + hydrogen peroxide (OO) ⇌ CS(=O)C1CCCCSC1 + water (O) | oxidation of the sulfur atom with hydrogen peroxide | -218 | -211 |
| CSC1CCCOC2COCC21 + hydrogen peroxide (OO) ⇌ CS(=O)C1CCCOC2COCC21 + water (O) | oxidation of the sulfur atom with hydrogen peroxide | -209 | -202 |
| CSC1CCCS1 + hydrogen peroxide (OO) ⇌ CSC1CCCS1=O + water (O) | oxidation of the sulfur atom with hydrogen peroxide | -218 | -213 |
| CSC1CCCSC1 + hydrogen peroxide (OO) ⇌ CSC1CCCS(=O)C1 + water (O) | oxidation of the sulfur atom with hydrogen peroxide | -218 | -212 |